**Calculated bond strengths of FC(F)c1n[nH]nc1S (isolated molecules, 298.15 K, from a machine-learned potential, ±2 kJ/mol)**

bond: radicals formed; bond dissociation enthalpy (kJ/mol)
C-C: F[CH]F + Sc1[c]n[nH]n1; 473.0
C-F: [F] + F[CH]c1n[nH]nc1S; 461.6
N-H: FC(F)C1=N[N]N=C1S + [H]; 423.0
C-H: F[C](F)c1n[nH]nc1S + [H]; 410.3
C-S: FC(F)c1[c]n[nH]n1 + [SH]; 396.5
S-H: FC(F)c1n[nH]nc1[S] + [H]; 349.0